Calculated geometry and vibrations (isolated molecules, Å, at the energy minimum)

**O=C[C@@H]1CCC[C@H](NC[C@@H]2CC[C@@H](CCO)C2)C1, C15H27NO2**

45
O=C[C@@H]1CCC[C@H](NC[C@@H]2CC[C@@H](CCO)C2)C1 C15H27NO2
H -1.725 -2.375 -1.016
H -1.464 0.213 0.557
H 0.647 -2.204 0.594
H 4.098 2.088 1.556
H 3.013 -1.554 1.592
C 2.344 2.443 -0.468
C -1.086 -1.665 1.529
C -3.301 -0.864 0.505
H 0.400 0.591 -0.032
H 2.996 3.321 -0.304
H 2.842 0.944 3.343
C 2.169 1.548 0.724
H -2.810 1.351 -2.809
H -2.854 -1.134 -2.670
C -1.508 -1.302 -0.970
C -2.530 -0.527 -1.821
H -3.629 -1.905 0.584
H 1.640 2.164 1.467
C -1.775 -0.832 0.456
H -4.649 -0.701 -1.218
H 0.777 0.912 -2.513
H 2.317 -1.473 3.200
H -3.882 0.803 -0.751
H -3.721 -0.321 1.352
C 3.334 0.337 2.576
C 1.347 0.306 0.420
H -1.582 1.401 -1.562
O 0.346 0.192 -2.987
C -1.977 0.786 -2.378
H 1.874 -0.297 -0.327
H 4.103 0.620 0.584
H 4.303 0.042 2.981
H -1.237 -0.079 -4.202
H -0.490 -1.150 -1.318
O 1.836 2.274 -1.554
H -1.484 -2.683 1.479
C -0.911 0.649 -3.458
C -3.718 -0.271 -0.851
H -0.793 1.609 -3.971
N 0.368 -1.770 1.465
C 2.484 -0.897 2.290
H -1.343 -1.278 2.518
C 1.130 -0.545 1.677
C 3.529 1.185 1.325
H 0.569 0.051 2.408

Harmonic vibrations (cm^-1): 24, 50, 63, 69, 95, 104, 130, 151, 155, 182, 189, 224, 244, 269, 286, 308, 322, 359, 368, 415, 421, 433, 448, 493, 514, 525, 558, 585, 657, 673, 728, 787, 796, 836, 842, 857, 865, 873, 892, 912, 926, 939, 952, 959, 968, 973, 1009, 1019, 1033, 1055, 1062, 1082, 1090, 1105, 1120, 1123, 1133, 1134, 1150, 1165, 1173, 1188, 1209, 1225, 1241, 1249, 1261, 1277, 1282, 1296, 1301, 1307, 1314, 1320, 1324, 1334, 1342, 1355, 1359, 1366, 1372, 1382, 1383, 1394, 1397, 1403, 1411, 1414, 1426, 1436, 1476, 1481, 1483, 1489, 1492, 1494, 1502, 1506, 1508, 1510, 1520, 1766, 2928, 2973, 2997, 2998, 3005, 3013, 3014, 3016, 3016, 3021, 3022, 3028, 3029, 3036, 3040, 3051, 3060, 3072, 3075, 3082, 3086, 3096, 3099, 3133, 3137, 3519, 3751
Zero-point energy: 1076 kJ/mol
Entropy at 298.15 K (vibrations below 60 cm^-1 counted as 60): 570.1 J/(mol K)
Rotational constants (GHz): 0.537, 0.297, 0.212

**NC(=O)N1CCN(C(N)=O)CC1, C6H12N4O2**

24
NC(=O)N1CCN(C(N)=O)CC1 C6H12N4O2
H -1.019 2.048 -0.817
H 1.021 -2.046 0.817
C -0.209 -2.091 -1.342
H -0.077 -0.962 1.704
O 0.806 -2.767 -1.353
C -0.445 1.129 -0.762
O -0.808 2.764 1.354
C 1.354 0.065 0.472
N -0.550 -1.269 -0.291
H 0.896 2.868 3.030
N 0.553 1.272 0.290
H -0.901 -2.874 -3.025
H 2.067 1.988 2.201
C 0.207 2.090 1.343
H -2.070 -1.990 -2.197
C -1.352 -0.063 -0.474
H -2.065 -0.192 -1.282
H -1.908 0.122 0.446
H 2.068 0.195 1.279
N 1.090 2.100 2.411
N -1.094 -2.104 -2.408
H 1.909 -0.121 -0.448
H 0.079 0.965 -1.706
C 0.447 -1.127 0.761

Harmonic vibrations (cm^-1): 39, 66, 83, 103, 114, 319, 342, 362, 369, 416, 442, 448, 469, 494, 532, 561, 589, 593, 619, 624, 747, 755, 787, 791, 849, 941, 945, 1019, 1056, 1064, 1078, 1116, 1133, 1195, 1217, 1223, 1278, 1309, 1323, 1338, 1369, 1385, 1405, 1412, 1463, 1464, 1477, 1477, 1506, 1507, 1631, 1635, 1751, 1752, 3047, 3048, 3062, 3064, 3146, 3147, 3152, 3152, 3581, 3582, 3694, 3695
Zero-point energy: 534 kJ/mol
Entropy at 298.15 K (vibrations below 60 cm^-1 counted as 60): 438.2 J/(mol K)
Rotational constants (GHz): 2.251, 0.580, 0.503

**N#CCOC(=O)[C@@H](N)CO, C5H8N2O3**

18
N#CCOC(=O)[C@@H](N)CO C5H8N2O3
C -0.510 -1.033 0.141
H -2.041 -2.249 -1.259
H 0.235 -0.764 -1.878
H 0.162 -1.875 0.303
H -2.288 -0.447 0.920
C -0.719 -0.887 -1.371
O -1.331 -2.044 -1.878
O -0.405 1.065 1.339
H 1.867 1.756 1.709
N -1.795 -1.317 0.751
N 1.360 3.521 -0.861
C 1.669 2.641 -0.179
C 0.140 0.222 0.679
C 2.085 1.518 0.670
H 3.146 1.339 0.539
H -1.678 -1.761 1.651
O 1.433 0.311 0.283
H -1.330 0.004 -1.559

Harmonic vibrations (cm^-1): 36, 51, 73, 116, 174, 232, 236, 261, 322, 343, 366, 374, 505, 542, 597, 706, 758, 864, 912, 929, 956, 1019, 1043, 1065, 1105, 1167, 1185, 1205, 1295, 1306, 1313, 1384, 1402, 1431, 1446, 1479, 1520, 1673, 1810, 2303, 2996, 3091, 3099, 3124, 3163, 3506, 3596, 3757
Zero-point energy: 370 kJ/mol
Entropy at 298.15 K (vibrations below 60 cm^-1 counted as 60): 429.8 J/(mol K)
Rotational constants (GHz): 2.401, 0.738, 0.662

**CP(C)N(C(N)=O)C(=O)O, C4H9N2O3P**

19
CP(C)N(C(N)=O)C(=O)O C4H9N2O3P
H -2.576 -0.453 0.116
H 0.008 1.074 2.917
H 1.468 0.990 1.935
H 1.438 -1.515 -2.102
O 1.249 -0.104 -2.728
P -0.543 0.732 0.632
C 0.657 0.468 -1.812
C -1.967 -0.337 1.011
O 1.325 -2.158 -1.351
C 0.691 -1.542 -0.378
N 0.326 -0.174 -0.607
H 0.522 2.200 -2.804
C 0.498 0.527 2.111
N 0.304 1.761 -1.931
H -0.208 2.236 -1.209
H -1.669 -1.310 1.389
H -2.564 0.190 1.756
H 0.626 -0.515 2.389
O 0.415 -2.071 0.665

Harmonic vibrations (cm^-1): 56, 76, 97, 137, 175, 213, 219, 237, 282, 314, 325, 338, 454, 463, 479, 612, 644, 703, 736, 764, 774, 796, 840, 885, 913, 934, 977, 1013, 1102, 1135, 1244, 1315, 1328, 1416, 1452, 1464, 1477, 1489, 1537, 1594, 1713, 1837, 3041, 3042, 3124, 3124, 3152, 3166, 3167, 3579, 3736
Zero-point energy: 381 kJ/mol
Entropy at 298.15 K (vibrations below 60 cm^-1 counted as 60): 439.1 J/(mol K)
Rotational constants (GHz): 1.521, 1.061, 0.749

**O=C(O[C@@]12CCCCCC[C@H]1COC2)c1ccnc2ccncc12, C19H22N2O3**

46
O=C(O[C@@]12CCCCCC[C@H]1COC2)c1ccnc2ccncc12 C19H22N2O3
H -3.405 2.583 4.107
C -3.860 1.084 1.105
C -3.341 -0.580 -0.996
N -4.760 1.045 0.081
C -1.841 0.415 2.276
H 3.231 1.200 -3.189
C 2.172 -0.078 0.627
C 1.238 -1.189 0.099
O 1.309 -1.387 2.437
C 1.881 -0.115 2.134
H 0.504 -2.876 1.289
H 2.789 0.033 2.721
C 2.038 1.346 0.091
H 1.219 -2.870 -1.216
H 3.923 1.776 -0.850
H 2.270 -2.727 1.166
H 2.680 -1.912 -1.261
H -5.024 2.517 2.214
O -0.086 -0.581 0.103
C -4.496 0.230 -0.913
C -1.165 -1.332 -0.132
C -3.233 1.948 3.249
C 2.763 0.734 -2.322
C -2.410 -0.516 0.007
O -1.162 -2.492 -0.456
C 1.329 -2.171 1.260
C -4.123 1.922 2.211
C 1.591 -1.846 -1.232
H 1.069 0.605 -3.672
H 3.362 -0.154 -2.112
C -2.668 0.325 1.122
H 2.572 2.698 -1.465
H -0.949 -0.196 2.347
H -3.189 -1.231 -1.845
H 3.190 -0.442 0.454
C 2.873 1.699 -1.141
H 1.161 0.657 2.410
C 1.322 0.316 -2.651
H -0.003 -1.375 -2.593
H 0.982 1.553 -0.080
H 2.342 2.026 0.891
C 1.068 -1.184 -2.507
N -2.102 1.193 3.300
H -5.224 0.201 -1.715
H 0.627 0.857 -2.009
H 1.534 -1.709 -3.344

Harmonic vibrations (cm^-1): 18, 36, 46, 85, 101, 110, 134, 147, 164, 172, 177, 194, 227, 250, 259, 279, 310, 344, 348, 366, 395, 417, 438, 455, 469, 477, 498, 522, 533, 539, 591, 648, 669, 690, 703, 727, 762, 771, 786, 813, 819, 827, 834, 844, 856, 883, 891, 902, 926, 965, 969, 977, 991, 993, 1001, 1005, 1017, 1029, 1038, 1064, 1067, 1082, 1092, 1122, 1134, 1141, 1147, 1166, 1176, 1187, 1206, 1214, 1227, 1235, 1247, 1251, 1274, 1286, 1292, 1302, 1308, 1323, 1337, 1345, 1352, 1361, 1375, 1387, 1392, 1397, 1403, 1410, 1412, 1415, 1420, 1458, 1480, 1484, 1489, 1496, 1503, 1517, 1521, 1522, 1529, 1536, 1612, 1633, 1649, 1780, 2997, 3022, 3031, 3032, 3033, 3038, 3042, 3050, 3054, 3062, 3074, 3080, 3082, 3092, 3096, 3099, 3140, 3169, 3176, 3188, 3207, 3217
Zero-point energy: 1018 kJ/mol
Entropy at 298.15 K (vibrations below 60 cm^-1 counted as 60): 596.6 J/(mol K)
Rotational constants (GHz): 0.385, 0.185, 0.164

**C#CCC(=O)C[C@@H](O)c1ccco1, C10H10O3**

23
C#CCC(=O)C[C@@H](O)c1ccco1 C10H10O3
H 1.042 -3.146 0.971
C -1.450 1.138 -1.675
C -0.052 -0.407 1.583
C 2.875 -0.835 -0.454
H -1.384 -1.724 1.205
O -1.751 -0.965 -0.621
H -2.427 4.592 -0.682
C -0.760 0.691 0.787
O -0.931 -1.423 2.003
C -1.829 2.495 -1.297
H -0.455 1.152 -2.130
C -2.147 3.608 -0.964
C -1.365 0.178 -0.497
H -2.143 0.720 -2.402
O 1.911 -0.099 0.172
C 2.678 -2.156 -0.236
H -1.571 1.103 1.392
C 1.090 -0.988 0.806
H -0.075 1.510 0.570
H 3.611 -0.275 -1.000
H 3.285 -2.959 -0.615
H 0.339 0.047 2.496
C 1.509 -2.257 0.588

Harmonic vibrations (cm^-1): 17, 29, 40, 73, 116, 180, 200, 220, 291, 318, 340, 438, 458, 480, 532, 583, 610, 629, 651, 664, 698, 726, 744, 820, 838, 867, 884, 898, 932, 960, 986, 1018, 1031, 1097, 1116, 1155, 1169, 1203, 1235, 1247, 1250, 1292, 1312, 1358, 1400, 1416, 1445, 1455, 1463, 1551, 1643, 1762, 2182, 3034, 3050, 3059, 3110, 3118, 3261, 3279, 3292, 3463, 3739
Zero-point energy: 469 kJ/mol
Entropy at 298.15 K (vibrations below 60 cm^-1 counted as 60): 466.2 J/(mol K)
Rotational constants (GHz): 1.359, 0.515, 0.451